Interaction energies, computed (isolated molecules, molecules kept rigid in the shapes that they have in contact, zero with the same shapes far apart, from a machine-learned potential, ±0.1 kcal/mol)

CP(C)/C=N/N and CF, N···C

distance (Å)  energy (kcal/mol)
2.92          -2.0
3.12          -3.7
3.32          -4.1
3.52          -3.8
3.72          -3.4
4.02          -2.7
4.32          -2.1
4.82          -1.3
5.32          -0.9
6.32          -0.4
7.32          -0.2
9.32          -0.1

C=CC(C)=S and Cc1ccccc1, S···C

distance (Å)  energy (kcal/mol)
3.53          -2.9
3.73          -4.9
3.93          -5.4
4.13          -5.1
4.33          -4.6
4.63          -3.6
4.93          -2.7
5.43          -1.7
5.93          -1.1
6.93          -0.5
7.93          -0.2
9.93          -0.1

N#CC[C@@H]1C=N1 and Fc1ccccc1, C···C

distance (Å)  energy (kcal/mol)
3.01          -4.0
3.21          -5.4
3.41          -5.8
3.61          -5.6
3.81          -5.1
4.11          -4.2
4.41          -3.4
4.91          -2.3
5.41          -1.5
6.41          -0.6
7.41          -0.3
9.41          0.0

CC(C)CO[SiH3] and CSC, Si···S

distance (Å)  energy (kcal/mol)
3.30          -2.6
3.50          -4.0
3.70          -4.3
3.90          -4.1
4.10          -3.7
4.40          -3.0
4.70          -2.3
5.20          -1.4
5.70          -0.9
6.70          -0.4
7.70          -0.2
9.70          -0.1

C=CC/C=C/N and CF, N···C

distance (Å)  energy (kcal/mol)
2.91          -1.1
3.11          -3.0
3.31          -3.4
3.51          -3.2
3.71          -2.7
4.01          -2.1
4.31          -1.6
4.81          -1.0
5.31          -0.6
6.31          -0.3
7.31          -0.2
9.31          -0.1

CC(=N)N and ClC(Cl)Cl, H···Cl

distance (Å)  energy (kcal/mol)
2.22          -3.7
2.42          -7.3
2.62          -8.1
2.82          -7.7
3.02          -6.7
3.32          -5.2
3.62          -3.9
4.12          -2.4
4.62          -1.5
5.62          -0.7
6.62          -0.4
8.62          -0.1